**Reaction thermochemistry, computed (gas phase, 298.15 K, from a machine-learned potential, ±3 kJ/mol)**

reaction,ΔH (kJ/mol)
Fc1ncc(Br)cn1 + O[N+](=O)[O-] -> O=[N+]([O-])c1nc(F)ncc1Br + O,-85.4
Fc1ncc(Br)cn1 + Cl -> Fc1ncc(Cl)cn1 + Br,5.4
CCN1CC(C2CC2)CC1=O + ClCl -> CCN1CC(C2CC2)C(Cl)C1=O + Cl,-116.8
CCN1CC(C2CC2)CC1=O + C -> CC + CN1CC(C2CC2)CC1=O,17.8
CC(F)C(=O)O + C -> CC + O=C(O)CF,30.1
CC(F)C(=O)O + ClCl -> CC(F)(Cl)C(=O)O + Cl,-119.6
C=C(OCC)C1CCCC1 + C=CC=C -> CCOC1(C2CCCC2)CC=CCC1,-140.1
C=C(OCC)C1CCCC1 + C -> C=COCC + CC1CCCC1,31.2